## Isomers, computed (gas phase, 298.15 K)

### C8H9NO3 (±0.01 eV)

isomer: enthalpy above the lowest of these (eV)
C#CC[C@H]1C(=O)NC(=O)[C@@H]1CO: 0.000
C#CC[C@H]1C(=O)NC(=O)[C@H]1CO: 0.088

### C11H15NO (±0.01 eV)

N[C@H]1CCC[C@@H](c2ccccc2)O1: 0.000
N[C@H]1CCC[C@H](c2ccccc2)O1: 0.133

### C9H10O3 (±0.02 eV)

C#CC[C@H]1COC(=O)[C@@H]1[C@H]1CO1: 0.000
C#C[C@H](C=C)O/C=C\OC(C)=O: 0.693